# Conformers (computed, isolated molecules, atoms numbered as in the SMILES, hydrogens last, from a machine-learned potential, ±0.1 kcal/mol)

## Br[C@H]1C=C[C@@H](C2CCC2)C=C1

conformer  shape              ΔE (kcal/mol)
1          C4-C5-C6-C7 -170°  0.00
2          C4-C5-C6-C7 -51°   0.46
3          C4-C5-C6-C7 73°    0.90
4          C4-C5-C6-C7 -68°   1.36

## Br[C@H]1C=C[C@H](C2CCC2)C=C1

conformer  shape              ΔE (kcal/mol)
1          C4-C5-C6-C7 65°    0.00
2          C4-C5-C6-C7 -177°  0.90
3          C4-C5-C6-C7 68°    1.24
4          C4-C5-C6-C7 -51°   1.42

## O=[N+]([O-])c1cccc(CB(O)O)c1

conformer  shape                                                                                               ΔE (kcal/mol)
1          O1-N2-C4-C5 0°; C7-C8-C9-B10 95°; C8-C9-B10-O11 9°; C9-B10-O11-H19 -1°; C9-B10-O12-H20 -179°        0.00
2          O1-N2-C4-C5 179°; C7-C8-C9-B10 -81°; C8-C9-B10-O11 -174°; C9-B10-O11-H19 -179°; C9-B10-O12-H20 -1°  0.00
3          O1-N2-C4-C5 -3°; C7-C8-C9-B10 106°; C8-C9-B10-O11 30°; C9-B10-O11-H19 178°; C9-B10-O12-H20 3°       1.64
4          O1-N2-C4-C5 0°; C7-C8-C9-B10 -81°; C8-C9-B10-O11 80°; C9-B10-O11-H19 -176°; C9-B10-O12-H20 177°     3.53

## CN(C)C(=O)Cc1ccccc1

conformer  shape                                                  ΔE (kcal/mol)
1          C1-N2-C4-O5 -5°; N2-C4-C6-C7 -77°; C4-C6-C7-C8 137°    0.00
2          C1-N2-C4-O5 -179°; N2-C4-C6-C7 -78°; C4-C6-C7-C8 -44°  0.13
3          C1-N2-C4-O5 -170°; N2-C4-C6-C7 -179°; C4-C6-C7-C8 91°  2.09

## CC(C)(C)[C@@H]1CCC[C@@H](c2ccccc2)O1

conformer  shape                                                                        ΔE (kcal/mol)
1          C1-C2-C5-C6 -177°; C8-C9-C10-C11 164°; C2 on C5 equatorial; C10 on C9 axial  0.00
2          C1-C2-C5-C6 -173°; C8-C9-C10-C11 161°                                        3.61
3          C1-C2-C5-C6 -55°; C8-C9-C10-C11 118°                                         3.84
4          C1-C2-C5-C6 176°; C8-C9-C10-C11 90°                                          4.03

## CC(C)(C)[C@@H]1CCC[C@H](c2ccccc2)O1

conformer  shape                                                                             ΔE (kcal/mol)
1          C1-C2-C5-C6 65°; C8-C9-C10-C11 -91°; C2 on C5 equatorial; C10 on C9 equatorial    0.00
2          C1-C2-C5-C6 -60°; C8-C9-C10-C11 -176°; C2 on C5 equatorial; C10 on C9 equatorial  1.20
3          C1-C2-C5-C6 -54°; C8-C9-C10-C11 79°                                               4.92
4          C1-C2-C5-C6 -65°; C8-C9-C10-C11 -106°                                             5.88